**Conformers of C=CCC/C=N\O, computed (isolated molecules, atoms numbered as in the SMILES, hydrogens last, machine-learned potential, ±0.1 kcal/mol)**

conformer: shape | energy above the lowest (kcal/mol)
1: C1-C2-C3-C4 116°; C2-C3-C4-C5 177°; C3-C4-C5-N6 -82°; C5-N6-O7-H16 -178° | 0.00
2: C1-C2-C3-C4 -4°; C2-C3-C4-C5 -69°; C3-C4-C5-N6 137°; C5-N6-O7-H16 -179° | 0.09
3: C1-C2-C3-C4 -117°; C2-C3-C4-C5 64°; C3-C4-C5-N6 82°; C5-N6-O7-H16 178° | 0.13
4: C1-C2-C3-C4 -117°; C2-C3-C4-C5 -178°; C3-C4-C5-N6 -82°; C5-N6-O7-H16 -179° | 0.14
5: C1-C2-C3-C4 119°; C2-C3-C4-C5 -65°; C3-C4-C5-N6 126°; C5-N6-O7-H16 -179° | 0.46

16
C=CCC/C=N\O conformer 1, 0.00 kcal/mol
C 2.025 0.627 -1.970
C 1.554 0.031 -0.876
C 0.376 0.512 -0.090
C -0.776 -0.505 -0.129
C -1.929 -0.059 0.711
N -2.043 -0.198 1.975
O -0.925 -0.862 2.511
H 2.874 0.231 -2.507
H 1.573 1.533 -2.352
H 2.028 -0.878 -0.521
H 0.659 0.665 0.953
H 0.036 1.471 -0.484
H -1.108 -0.634 -1.159
H -0.419 -1.467 0.236
H -2.767 0.461 0.263
H -1.158 -0.927 3.440

16
C=CCC/C=N\O conformer 2, 0.09 kcal/mol
C 0.646 0.621 1.690
C 0.373 -0.681 1.611
C 0.124 -1.454 0.349
C 0.100 -0.616 -0.925
C -1.091 0.287 -0.974
N -1.141 1.510 -1.333
O 0.130 1.992 -1.701
H 0.703 1.257 0.817
H 0.818 1.087 2.649
H 0.329 -1.259 2.527
H 0.891 -2.226 0.255
H -0.823 -1.995 0.449
H 1.013 -0.035 -1.028
H 0.048 -1.286 -1.786
H -2.056 -0.109 -0.679
H -0.063 2.906 -1.921

16
C=CCC/C=N\O conformer 3, 0.13 kcal/mol
C -0.051 -1.778 -1.618
C 0.683 -0.693 -1.373
C 1.060 -0.218 -0.005
C 0.466 1.163 0.315
C -1.029 1.131 0.350
N -1.751 0.750 1.331
O -0.953 0.354 2.421
H -0.306 -2.071 -2.626
H -0.413 -2.399 -0.809
H 1.025 -0.088 -2.207
H 0.721 -0.934 0.744
H 2.147 -0.147 0.073
H 0.837 1.499 1.282
H 0.786 1.881 -0.441
H -1.608 1.427 -0.515
H -1.615 0.123 3.077

16
C=CCC/C=N\O conformer 4, 0.14 kcal/mol
C 0.364 -2.695 -0.178
C -0.380 -1.699 -0.656
C 0.065 -0.273 -0.730
C -0.817 0.637 0.139
C -0.399 2.068 0.032
N 0.552 2.629 0.672
O 1.179 1.721 1.543
H -0.009 -3.708 -0.137
H 1.370 -2.519 0.181
H -1.385 -1.911 -1.005
H 1.100 -0.186 -0.400
H 0.019 0.074 -1.765
H -1.857 0.545 -0.175
H -0.746 0.314 1.176
H -0.898 2.734 -0.661
H 1.843 2.272 1.963